Enthalpies of homolysis (computed, isolated molecules, 298.15 K, ±0.5 kcal/mol)

CC(C)CCO

{"bond": "C-C", "radicals_formed": "[CH2]C(C)C + [CH2]O", "enthalpy_of_homolysis_kcal_per_mol": 85.9}
{"bond": "C-C", "radicals_formed": "isopropyl radical, C[CH]C + [CH2]CO", "enthalpy_of_homolysis_kcal_per_mol": 87.3}
{"bond": "C-C", "radicals_formed": "methyl radical, [CH3] + C[CH]CCO", "enthalpy_of_homolysis_kcal_per_mol": 87.6}
{"bond": "C-O", "radicals_formed": "[CH2]CC(C)C + hydroxyl radical, [OH]", "enthalpy_of_homolysis_kcal_per_mol": 93.8}
{"bond": "C-H", "radicals_formed": "CC(C)C[CH]O + hydrogen atom, [H]", "enthalpy_of_homolysis_kcal_per_mol": 94.4}
{"bond": "C-H", "radicals_formed": "C[C](C)CCO + hydrogen atom, [H]", "enthalpy_of_homolysis_kcal_per_mol": 96.6}
{"bond": "C-H", "radicals_formed": "CC(C)[CH]CO + hydrogen atom, [H]", "enthalpy_of_homolysis_kcal_per_mol": 99.3}
{"bond": "C-H", "radicals_formed": "[CH2]C(C)CCO + hydrogen atom, [H]", "enthalpy_of_homolysis_kcal_per_mol": 101.3}
{"bond": "O-H", "radicals_formed": "CC(C)CC[O] + hydrogen atom, [H]", "enthalpy_of_homolysis_kcal_per_mol": 104.6}

CSc1nc(CO)cs1

{"bond": "C-S", "radicals_formed": "methyl radical, [CH3] + OCc1csc([S])n1", "enthalpy_of_homolysis_kcal_per_mol": 67.8}
{"bond": "C-H", "radicals_formed": "CSc1nc([CH]O)cs1 + hydrogen atom, [H]", "enthalpy_of_homolysis_kcal_per_mol": 81.5}
{"bond": "C-O", "radicals_formed": "[CH2]c1csc(SC)n1 + hydroxyl radical, [OH]", "enthalpy_of_homolysis_kcal_per_mol": 81.7}
{"bond": "C-S", "radicals_formed": "C[S] + OCc1cs[c]n1", "enthalpy_of_homolysis_kcal_per_mol": 87.3}
{"bond": "C-H", "radicals_formed": "[CH2]Sc1nc(CO)cs1 + hydrogen atom, [H]", "enthalpy_of_homolysis_kcal_per_mol": 95.6}
{"bond": "C-C", "radicals_formed": "CSc1n[c]cs1 + [CH2]O", "enthalpy_of_homolysis_kcal_per_mol": 102.9}
{"bond": "O-H", "radicals_formed": "CSc1nc(C[O])cs1 + hydrogen atom, [H]", "enthalpy_of_homolysis_kcal_per_mol": 105.5}
{"bond": "C-H", "radicals_formed": "CSc1nc(CO)[c]s1 + hydrogen atom, [H]", "enthalpy_of_homolysis_kcal_per_mol": 118.9}

CCc1nc(C)co1

{"bond": "C-C", "radicals_formed": "methyl radical, [CH3] + [CH2]c1nc(C)co1", "enthalpy_of_homolysis_kcal_per_mol": 77.7}
{"bond": "C-H", "radicals_formed": "C[CH]c1nc(C)co1 + hydrogen atom, [H]", "enthalpy_of_homolysis_kcal_per_mol": 86.6}
{"bond": "C-H", "radicals_formed": "[CH2]c1coc(CC)n1 + hydrogen atom, [H]", "enthalpy_of_homolysis_kcal_per_mol": 90.8}
{"bond": "C-H", "radicals_formed": "[CH2]Cc1nc(C)co1 + hydrogen atom, [H]", "enthalpy_of_homolysis_kcal_per_mol": 102.3}
{"bond": "C-C", "radicals_formed": "CCc1n[c]co1 + methyl radical, [CH3]", "enthalpy_of_homolysis_kcal_per_mol": 111.1}
{"bond": "C-C", "radicals_formed": "ethyl radical, [CH2]C + Cc1co[c]n1", "enthalpy_of_homolysis_kcal_per_mol": 111.8}
{"bond": "C-H", "radicals_formed": "CCc1nc(C)[c]o1 + hydrogen atom, [H]", "enthalpy_of_homolysis_kcal_per_mol": 121.0}

C=Cc1ccc(C)o1

{"bond": "C-H", "radicals_formed": "[CH2]c1ccc(C=C)o1 + hydrogen atom, [H]", "enthalpy_of_homolysis_kcal_per_mol": 84.5}
{"bond": "C-H", "radicals_formed": "C=[C]c1ccc(C)o1 + hydrogen atom, [H]", "enthalpy_of_homolysis_kcal_per_mol": 104.3}
{"bond": "C-H", "radicals_formed": "[CH]=Cc1ccc(C)o1 + hydrogen atom, [H]", "enthalpy_of_homolysis_kcal_per_mol": 112.8}
{"bond": "C-C", "radicals_formed": "C=Cc1cc[c]o1 + methyl radical, [CH3]", "enthalpy_of_homolysis_kcal_per_mol": 113.0}
{"bond": "C-H", "radicals_formed": "C=Cc1[c]cc(C)o1 + hydrogen atom, [H]", "enthalpy_of_homolysis_kcal_per_mol": 119.8}
{"bond": "C-H", "radicals_formed": "C=Cc1c[c]c(C)o1 + hydrogen atom, [H]", "enthalpy_of_homolysis_kcal_per_mol": 119.8}
{"bond": "C-C", "radicals_formed": "vinyl radical, [CH]=C + Cc1cc[c]o1", "enthalpy_of_homolysis_kcal_per_mol": 126.3}

methoxycarbonylcyclopropane, COC(=O)C1CC1

{"bond": "C-O", "radicals_formed": "methyl radical, [CH3] + [O]C(=O)C1CC1", "enthalpy_of_homolysis_kcal_per_mol": 87.8}
{"bond": "C-H", "radicals_formed": "[CH2]OC(=O)C1CC1 + hydrogen atom, [H]", "enthalpy_of_homolysis_kcal_per_mol": 99.3}
{"bond": "C-O", "radicals_formed": "methoxy radical, C[O] + O=[C]C1CC1", "enthalpy_of_homolysis_kcal_per_mol": 100.5}
{"bond": "C-C", "radicals_formed": "CO[C]=O + [CH]1CC1", "enthalpy_of_homolysis_kcal_per_mol": 105.1}
{"bond": "C-H", "radicals_formed": "COC(=O)[C]1CC1 + hydrogen atom, [H]", "enthalpy_of_homolysis_kcal_per_mol": 108.8}
{"bond": "C-H", "radicals_formed": "COC(=O)C1[CH]C1 + hydrogen atom, [H]", "enthalpy_of_homolysis_kcal_per_mol": 109.6}

C[N+]([O-])=C[SiH3]

{"bond": "Si-H", "radicals_formed": "C[N+]([O-])=C[SiH2] + hydrogen atom, [H]", "enthalpy_of_homolysis_kcal_per_mol": 89.3}
{"bond": "C-H", "radicals_formed": "[CH2][N+]([O-])=C[SiH3] + hydrogen atom, [H]", "enthalpy_of_homolysis_kcal_per_mol": 95.1}
{"bond": "C-Si", "radicals_formed": "[CH]=[N+](C)[O-] + [SiH3]", "enthalpy_of_homolysis_kcal_per_mol": 103.8}
{"bond": "C-H", "radicals_formed": "C[N+]([O-])=[C][SiH3] + hydrogen atom, [H]", "enthalpy_of_homolysis_kcal_per_mol": 108.8}

N#CCCC(O)C#N

{"bond": "C-C", "radicals_formed": "[CH2]CC#N + N#C[CH]O", "enthalpy_of_homolysis_kcal_per_mol": 79.3}
{"bond": "C-C", "radicals_formed": "[CH2]C#N + [CH2]C(O)C#N", "enthalpy_of_homolysis_kcal_per_mol": 84.8}
{"bond": "C-O", "radicals_formed": "N#C[CH]CCC#N + hydroxyl radical, [OH]", "enthalpy_of_homolysis_kcal_per_mol": 85.8}
{"bond": "C-H", "radicals_formed": "N#CCC[C](O)C#N + hydrogen atom, [H]", "enthalpy_of_homolysis_kcal_per_mol": 87.0}
{"bond": "C-H", "radicals_formed": "N#C[CH]CC(O)C#N + hydrogen atom, [H]", "enthalpy_of_homolysis_kcal_per_mol": 94.6}
{"bond": "C-H", "radicals_formed": "N#CC[CH]C(O)C#N + hydrogen atom, [H]", "enthalpy_of_homolysis_kcal_per_mol": 103.2}
{"bond": "O-H", "radicals_formed": "N#CCCC([O])C#N + hydrogen atom, [H]", "enthalpy_of_homolysis_kcal_per_mol": 108.9}
{"bond": "C-C", "radicals_formed": "N#CCC[CH]O + [C]#N", "enthalpy_of_homolysis_kcal_per_mol": 112.6}
{"bond": "C-C", "radicals_formed": "[C]#N + [CH2]CC(O)C#N", "enthalpy_of_homolysis_kcal_per_mol": 120.2}

CCC(=O)CC(C)=O

{"bond": "C-C", "radicals_formed": "[CH2]C(=O)CC + acetyl radical, C[C]=O", "enthalpy_of_homolysis_kcal_per_mol": 77.5}
{"bond": "C-C", "radicals_formed": "CC[C]=O + [CH2]C(C)=O", "enthalpy_of_homolysis_kcal_per_mol": 77.6}
{"bond": "C-C", "radicals_formed": "methyl radical, [CH3] + [CH2]C(=O)CC(C)=O", "enthalpy_of_homolysis_kcal_per_mol": 84.8}
{"bond": "C-C", "radicals_formed": "ethyl radical, [CH2]C + CC(=O)C[C]=O", "enthalpy_of_homolysis_kcal_per_mol": 84.9}
{"bond": "C-C", "radicals_formed": "CCC(=O)C[C]=O + methyl radical, [CH3]", "enthalpy_of_homolysis_kcal_per_mol": 85.6}
{"bond": "C-H", "radicals_formed": "C[CH]C(=O)CC(C)=O + hydrogen atom, [H]", "enthalpy_of_homolysis_kcal_per_mol": 91.2}
{"bond": "C-H", "radicals_formed": "CCC(=O)[CH]C(C)=O + hydrogen atom, [H]", "enthalpy_of_homolysis_kcal_per_mol": 91.9}
{"bond": "C-H", "radicals_formed": "[CH2]C(=O)CC(=O)CC + hydrogen atom, [H]", "enthalpy_of_homolysis_kcal_per_mol": 96.4}
{"bond": "C-H", "radicals_formed": "[CH2]CC(=O)CC(C)=O + hydrogen atom, [H]", "enthalpy_of_homolysis_kcal_per_mol": 101.7}